Conformers, computed (gas phase, atoms numbered as in the SMILES, hydrogens last, from a machine-learned potential, ±0.4 kJ/mol)

**O=C1[C@H](Cc2ccccc2)CC[C@H]1[C@@H]1CO1**

conformer	shape	energy above the lowest (kJ/mol)
1	C2-C3-C4-C5 -66°; C3-C4-C5-C6 -95°; C12-C13-C14-C15 150°	0.0
2	C2-C3-C4-C5 -70°; C3-C4-C5-C6 -95°; C12-C13-C14-C15 139°	0.1
3	C2-C3-C4-C5 177°; C3-C4-C5-C6 -80°; C12-C13-C14-C15 144°	1.2
4	C2-C3-C4-C5 -67°; C3-C4-C5-C6 85°; C12-C13-C14-C15 31°	4.0
5	C2-C3-C4-C5 176°; C3-C4-C5-C6 105°; C12-C13-C14-C15 151°	4.1

**O=C1[C@H](Cc2ccccc2)CC[C@@H]1[C@@H]1CO1**

conformer	shape	energy above the lowest (kJ/mol)
1	C2-C3-C4-C5 -65°; C3-C4-C5-C6 -94°; C12-C13-C14-C15 155°	0.0
2	C2-C3-C4-C5 -66°; C3-C4-C5-C6 -93°; C12-C13-C14-C15 153°	0.0
3	C2-C3-C4-C5 177°; C3-C4-C5-C6 -80°; C12-C13-C14-C15 42°	1.7
4	C2-C3-C4-C5 -69°; C3-C4-C5-C6 -95°; C12-C13-C14-C15 46°	2.3
5	C2-C3-C4-C5 176°; C3-C4-C5-C6 -78°; C12-C13-C14-C15 153°	5.1

**O=C1[C@H](Cc2ccccc2)CC[C@@H]1c1ccco1**

conformer	shape	energy above the lowest (kJ/mol)
1	C2-C3-C4-C5 -65°; C3-C4-C5-C6 84°; C12-C13-C14-C15 -6°	0.0
2	C2-C3-C4-C5 -59°; C3-C4-C5-C6 97°; C12-C13-C14-C15 -110°	0.8
3	C2-C3-C4-C5 -65°; C3-C4-C5-C6 81°; C12-C13-C14-C15 -141°	2.1
4	C2-C3-C4-C5 175°; C3-C4-C5-C6 -79°; C12-C13-C14-C15 -129°	3.4
5	C2-C3-C4-C5 176°; C3-C4-C5-C6 -80°; C12-C13-C14-C15 130°	5.2

**O=C1[C@H](Cc2ccccc2)CC[C@@H]1c1cccs1**

conformer	shape	energy above the lowest (kJ/mol)
1	C2-C3-C4-C5 -64°; C3-C4-C5-C6 -96°; C12-C13-C14-C15 -163°	0.0
2	C2-C3-C4-C5 -64°; C3-C4-C5-C6 79°; C12-C13-C14-C15 -156°	0.1
3	C2-C3-C4-C5 -66°; C3-C4-C5-C6 83°; C12-C13-C14-C15 -21°	0.4